**Deprotonation enthalpies, calculated (gas phase, 298.15 K, ±0.5 kcal/mol)**

C=CCCC(C=C)CN

{"ion_formed": "C=CCCC(C=C)C[NH-]", "atom": "N", "deprotonation_enthalpy_kcal_per_mol": 392.2}

CCC(COC)C(=O)NCS

{"ion_formed": "CCC(COC)C(=O)NC[S-]", "atom": "S", "deprotonation_enthalpy_kcal_per_mol": 343.5}
{"ion_formed": "CCC(COC)C(=O)[N-]CS", "atom": "N", "deprotonation_enthalpy_kcal_per_mol": 349.5}
{"ion_formed": "CC[C-](COC)C(=O)NCS", "atom": "C", "deprotonation_enthalpy_kcal_per_mol": 364.1}

CC(C)(C)CC=Cc1cccc(CO)c1

{"ion_formed": "CC(C)(C)CC=Cc1cccc(C[O-])c1", "atom": "O", "deprotonation_enthalpy_kcal_per_mol": 368.1}

CC(C)(C)CC#CCN

{"ion_formed": "CC(C)(C)CC#CC[NH-]", "atom": "N", "deprotonation_enthalpy_kcal_per_mol": 391.9}